Bond dissociation enthalpies, calculated (isolated molecules, 298.15 K, machine-learned potential, ±0.02 eV)

OCCCCCCS:

bond	radicals formed	bond dissociation enthalpy (eV)
O-H	[O]CCCCCCS + hydrogen atom ([H])	4.561
C-H	OC[CH]CCCCS + hydrogen atom ([H])	4.287
C-H	OCCCC[CH]CS + hydrogen atom ([H])	4.254
C-H	OCC[CH]CCCS + hydrogen atom ([H])	4.247
C-H	OCCC[CH]CCS + hydrogen atom ([H])	4.243
C-H	O[CH]CCCCCS + hydrogen atom ([H])	4.126
C-H	OCCCCC[CH]S + hydrogen atom ([H])	4.093
C-O	hydroxyl radical ([OH]) + [CH2]CCCCCS	4.087
C-C	[CH2]CO + [CH2]CCCS	3.867
C-C	[CH2]CCO + [CH2]CCS	3.858
C-C	[CH2]CCCO + [CH2]CS	3.832
S-H	OCCCCCC[S] + hydrogen atom ([H])	3.789
C-C	[CH2]O + [CH2]CCCCS	3.744
C-C	[CH2]CCCCO + [CH2]S	3.613
C-S	[CH2]CCCCCO + sulfanyl radical ([SH])	3.246

SCCCCCBr:

bond	radicals formed	bond dissociation enthalpy (eV)
C-H	SCC[CH]CCBr + hydrogen atom ([H])	4.290
C-H	SCCCC[CH]Br + hydrogen atom ([H])	4.282
C-H	SC[CH]CCCBr + hydrogen atom ([H])	4.227
C-H	SCCC[CH]CBr + hydrogen atom ([H])	4.168
C-H	S[CH]CCCCBr + hydrogen atom ([H])	4.074
C-C	[CH2]CCCS + [CH2]Br	3.891
C-C	[CH2]CS + [CH2]CCBr	3.834
C-C	[CH2]CCS + [CH2]CBr	3.774
S-H	[S]CCCCCBr + hydrogen atom ([H])	3.761
C-C	[CH2]S + [CH2]CCCBr	3.599
C-S	sulfanyl radical ([SH]) + [CH2]CCCCBr	3.239
C-Br	[CH2]CCCCS + bromine atom ([Br])	3.094

SCCCCCCl:

bond	radicals formed	bond dissociation enthalpy (eV)
C-H	SCC[CH]CCCl + hydrogen atom ([H])	4.314
C-H	SC[CH]CCCCl + hydrogen atom ([H])	4.228
C-H	SCCCC[CH]Cl + hydrogen atom ([H])	4.228
C-H	SCCC[CH]CCl + hydrogen atom ([H])	4.205
C-H	S[CH]CCCCCl + hydrogen atom ([H])	4.066
C-C	[CH2]CCS + [CH2]CCl	3.853
C-C	[CH2]CCCS + [CH2]Cl	3.839
C-C	[CH2]CS + [CH2]CCCl	3.836
S-H	[S]CCCCCCl + hydrogen atom ([H])	3.761
C-Cl	[CH2]CCCCS + chlorine atom ([Cl])	3.688
C-C	[CH2]S + [CH2]CCCCl	3.599
C-S	sulfanyl radical ([SH]) + [CH2]CCCCCl	3.238

c1ccc(CCCCCCC2CC2)cc1:

bond	radicals formed	bond dissociation enthalpy (eV)
C-H	[c]1ccc(CCCCCCC2CC2)cc1 + hydrogen atom ([H])	4.897
C-H	[c]1cccc(CCCCCCC2CC2)c1 + hydrogen atom ([H])	4.874
C-H	[c]1ccccc1CCCCCCC1CC1 + hydrogen atom ([H])	4.855
C-H	[CH]1CC1CCCCCCc1ccccc1 + hydrogen atom ([H])	4.706
C-H	c1ccc(CCCCCC[C]2CC2)cc1 + hydrogen atom ([H])	4.584
C-C	phenyl radical ([c]1ccccc1) + [CH2]CCCCCC1CC1	4.477
C-H	[CH](CCCC1CC1)CCc1ccccc1 + hydrogen atom ([H])	4.294
C-H	[CH](CCCCc1ccccc1)CC1CC1 + hydrogen atom ([H])	4.275
C-H	[CH](CCCc1ccccc1)CCC1CC1 + hydrogen atom ([H])	4.259
C-C	[CH2]CCCCCc1ccccc1 + [CH]1CC1	4.257
C-H	[CH](CCCCC1CC1)Cc1ccccc1 + hydrogen atom ([H])	4.243
C-H	[CH](CCCCCc1ccccc1)C1CC1 + hydrogen atom ([H])	4.133
C-C	[CH2]Cc1ccccc1 + [CH2]CCCC1CC1	3.881
C-C	[CH2]CCc1ccccc1 + [CH2]CCC1CC1	3.856
C-C	[CH2]CCCc1ccccc1 + [CH2]CC1CC1	3.847
C-H	[CH](CCCCCC1CC1)c1ccccc1 + hydrogen atom ([H])	3.783
C-C	[CH2]CCCCc1ccccc1 + [CH2]C1CC1	3.737
C-C	benzyl radical ([CH2]c1ccccc1) + [CH2]CCCCC1CC1	3.349

BrCCCCBr:

bond	radicals formed	bond dissociation enthalpy (eV)
C-H	Br[CH]CCCBr + hydrogen atom ([H])	4.280
C-H	BrC[CH]CCBr + hydrogen atom ([H])	4.191
C-C	[CH2]Br + [CH2]CCBr	3.928
C-C	[CH2]CBr + [CH2]CBr	3.723
C-Br	bromine atom ([Br]) + [CH2]CCCBr	3.108

BrCCCCC1CC1:

bond	radicals formed	bond dissociation enthalpy (eV)
C-H	BrCCCCC1[CH]C1 + hydrogen atom ([H])	4.714
C-H	BrCCCC[C]1CC1 + hydrogen atom ([H])	4.588
C-H	BrCC[CH]CC1CC1 + hydrogen atom ([H])	4.303
C-H	Br[CH]CCCC1CC1 + hydrogen atom ([H])	4.269
C-C	[CH2]CCCBr + [CH]1CC1	4.255
C-H	BrCCC[CH]C1CC1 + hydrogen atom ([H])	4.209
C-H	BrC[CH]CCC1CC1 + hydrogen atom ([H])	4.153
C-C	[CH2]Br + [CH2]CCC1CC1	3.894
C-C	[CH2]CBr + [CH2]CC1CC1	3.781
C-C	[CH2]CCBr + [CH2]C1CC1	3.753
C-Br	bromine atom ([Br]) + [CH2]CCCC1CC1	3.096

BrCCCCCc1ccccc1:

bond	radicals formed	bond dissociation enthalpy (eV)
C-H	BrCCCCCc1cc[c]cc1 + hydrogen atom ([H])	4.895
C-H	BrCCCCCc1[c]cccc1 + hydrogen atom ([H])	4.884
C-H	BrCCCCCc1c[c]ccc1 + hydrogen atom ([H])	4.875
C-C	[CH2]CCCCBr + phenyl radical ([c]1ccccc1)	4.465
C-H	BrCC[CH]CCc1ccccc1 + hydrogen atom ([H])	4.314
C-H	BrCCC[CH]Cc1ccccc1 + hydrogen atom ([H])	4.301
C-H	Br[CH]CCCCc1ccccc1 + hydrogen atom ([H])	4.282
C-H	BrC[CH]CCCc1ccccc1 + hydrogen atom ([H])	4.148
C-C	[CH2]CCBr + [CH2]Cc1ccccc1	3.905
C-C	[CH2]Br + [CH2]CCCc1ccccc1	3.897
C-H	BrCCCC[CH]c1ccccc1 + hydrogen atom ([H])	3.851
C-C	[CH2]CBr + [CH2]CCc1ccccc1	3.793
C-C	[CH2]CCCBr + benzyl radical ([CH2]c1ccccc1)	3.354
C-Br	bromine atom ([Br]) + [CH2]CCCCc1ccccc1	3.104

C#CCCCCC(C)(C)C:

bond	radicals formed	bond dissociation enthalpy (eV)
C-H	[C]#CCCCCC(C)(C)C + hydrogen atom ([H])	5.782
C-C	[C]#C + [CH2]CCCC(C)(C)C	5.436
C-H	C#CCCCCC([CH2])(C)C + hydrogen atom ([H])	4.434
C-H	C#CC[CH]CCC(C)(C)C + hydrogen atom ([H])	4.350
C-H	C#CCCC[CH]C(C)(C)C + hydrogen atom ([H])	4.312
C-H	C#CCC[CH]CC(C)(C)C + hydrogen atom ([H])	4.252
C-C	C#CC[CH2] + [CH2]CC(C)(C)C	3.881
C-C	C#CCC[CH2] + [CH2]C(C)(C)C	3.859
C-H	C#C[CH]CCCC(C)(C)C + hydrogen atom ([H])	3.853
C-C	C#CCCCC[C](C)C + methyl radical ([CH3])	3.769
C-C	C#CCCC[CH2] + tert-butyl radical (C[C](C)C)	3.723
C-C	C#C[CH2] + [CH2]CCC(C)(C)C	3.416